Conformers, computed (isolated molecules, atoms numbered as in the SMILES, hydrogens last, machine-learned potential, ±0.4 kJ/mol)

C=CCC=C=CC(F)F

conformer: shape, ΔE (kJ/mol)
1: C1-C2-C3-C4 -116°; C2-C3-C4-C5 -118°; C5-C6-C7-F8 -121°, 0.00
2: C1-C2-C3-C4 118°; C2-C3-C4-C5 115°; C5-C6-C7-F8 123°, 0.05
3: C1-C2-C3-C4 -9°; C2-C3-C4-C5 116°; C5-C6-C7-F8 -121°, 0.06
4: C1-C2-C3-C4 10°; C2-C3-C4-C5 -117°; C5-C6-C7-F8 -122°, 0.36
5: C1-C2-C3-C4 -122°; C2-C3-C4-C5 119°; C5-C6-C7-F8 122°, 1.80

17
C=CCC=C=CC(F)F conformer 1, 0.00 kJ/mol
C 2.27 -2.47 -0.86
C 1.52 -1.59 -0.19
C 0.04 -1.44 -0.38
C -0.31 -0.08 -0.92
C -1.04 0.80 -0.29
C -1.77 1.67 0.37
C -1.15 2.65 1.30
F -1.66 2.49 2.55
F -1.45 3.92 0.92
H 3.33 -2.54 -0.69
H 1.83 -3.15 -1.58
H 1.99 -0.92 0.52
H -0.32 -2.20 -1.07
H -0.48 -1.58 0.57
H 0.10 0.19 -1.89
H -2.84 1.72 0.26
H -0.06 2.56 1.36

17
C=CCC=C=CC(F)F conformer 2, 0.05 kJ/mol
C 3.00 -1.41 1.44
C 2.04 -1.20 0.54
C 0.64 -0.77 0.89
C 0.32 0.58 0.29
C -0.58 0.77 -0.64
C -1.51 0.95 -1.54
C -2.92 1.26 -1.16
F -3.31 2.42 -1.74
F -3.75 0.29 -1.64
H 2.81 -1.28 2.50
H 3.99 -1.72 1.15
H 2.25 -1.33 -0.51
H 0.54 -0.71 1.97
H -0.08 -1.50 0.52
H 0.91 1.43 0.63
H -1.30 0.87 -2.60
H -3.06 1.34 -0.09

17
C=CCC=C=CC(F)F conformer 3, 0.06 kJ/mol
C -1.99 1.51 -0.81
C -2.38 0.26 -0.54
C -1.47 -0.94 -0.48
C -0.07 -0.67 -0.95
C 0.98 -0.75 -0.18
C 2.03 -0.81 0.61
C 2.50 0.38 1.37
F 3.78 0.67 1.03
F 2.51 0.11 2.70
H -2.71 2.32 -0.83
H -0.96 1.75 -1.00
H -3.42 0.06 -0.34
H -1.90 -1.73 -1.09
H -1.44 -1.32 0.55
H 0.07 -0.38 -1.99
H 2.59 -1.73 0.74
H 1.88 1.26 1.20

17
C=CCC=C=CC(F)F conformer 4, 0.36 kJ/mol
C -0.96 -1.59 -2.39
C 0.16 -0.88 -2.47
C 0.89 -0.26 -1.31
C 0.38 -0.70 0.03
C -0.16 0.10 0.91
C -0.68 0.92 1.79
C 0.16 1.60 2.80
F -0.26 1.30 4.06
F 0.04 2.95 2.68
H -1.43 -1.99 -3.28
H -1.45 -1.78 -1.44
H 0.60 -0.70 -3.44
H 0.83 0.83 -1.38
H 1.95 -0.52 -1.38
H 0.45 -1.76 0.28
H -1.74 1.13 1.82
H 1.22 1.35 2.73

C=CCC=C=C[C@@H]1CO1

1: C1-C2-C3-C4 117°; C2-C3-C4-C5 117°; C5-C6-C7-C8 -153°, 0.00
2: C1-C2-C3-C4 -8°; C2-C3-C4-C5 117°; C5-C6-C7-C8 -153°, 0.01
3: C1-C2-C3-C4 9°; C2-C3-C4-C5 -118°; C5-C6-C7-C8 -152°, 0.09
4: C1-C2-C3-C4 117°; C2-C3-C4-C5 116°; C5-C6-C7-C8 -22°, 5.74
5: C1-C2-C3-C4 123°; C2-C3-C4-C5 -118°; C5-C6-C7-C8 -83°, 13.00

19
C=CCC=C=C[C@@H]1CO1 conformer 1, 0.00 kJ/mol
C -3.49 -2.29 0.21
C -2.66 -1.31 -0.16
C -1.49 -0.84 0.66
C -0.19 -1.08 -0.06
C 0.63 -0.13 -0.44
C 1.44 0.83 -0.79
C 2.52 1.33 0.08
C 3.00 2.70 -0.04
O 3.76 1.62 -0.58
H -3.36 -2.80 1.16
H -4.31 -2.60 -0.42
H -2.80 -0.82 -1.11
H -1.59 0.22 0.87
H -1.49 -1.37 1.62
H 0.06 -2.11 -0.29
H 1.34 1.29 -1.77
H 2.63 0.83 1.03
H 2.55 3.35 -0.78
H 3.44 3.19 0.82

19
C=CCC=C=C[C@@H]1CO1 conformer 2, 0.01 kJ/mol
C -0.84 -0.34 2.96
C -1.88 0.20 2.33
C -1.81 0.97 1.04
C -0.42 1.28 0.58
C 0.10 0.84 -0.53
C 0.61 0.37 -1.65
C 1.34 -0.91 -1.71
C 2.36 -1.14 -2.73
O 1.07 -1.72 -2.86
H 0.17 -0.24 2.58
H -0.98 -0.89 3.88
H -2.87 0.07 2.74
H -2.36 1.91 1.17
H -2.34 0.42 0.26
H 0.19 1.91 1.23
H 0.50 0.93 -2.57
H 1.40 -1.46 -0.78
H 3.16 -1.84 -2.53
H 2.59 -0.35 -3.43

19
C=CCC=C=C[C@@H]1CO1 conformer 3, 0.09 kJ/mol
C 0.14 2.50 -1.82
C -1.04 1.92 -1.99
C -1.73 1.03 -0.99
C -1.08 1.01 0.37
C -0.56 -0.06 0.91
C -0.04 -1.15 1.44
C 1.37 -1.53 1.24
C 1.78 -2.94 1.29
O 2.03 -2.07 2.39
H 0.71 2.37 -0.91
H 0.57 3.12 -2.59
H -1.57 2.07 -2.92
H -2.76 1.37 -0.88
H -1.79 0.01 -1.38
H -1.04 1.94 0.92
H -0.64 -1.80 2.06
H 1.97 -0.84 0.65
H 1.02 -3.69 1.47
H 2.65 -3.26 0.74

19
C=CCC=C=C[C@@H]1CO1 conformer 4, 5.74 kJ/mol
C -1.98 -0.60 3.35
C -0.94 -0.68 2.53
C -1.01 -0.51 1.04
C -0.21 0.69 0.59
C 0.84 0.60 -0.19
C 1.88 0.49 -0.97
C 1.80 0.53 -2.45
C 0.56 0.22 -3.15
O 1.63 -0.73 -3.12
H -2.98 -0.41 2.96
H -1.88 -0.73 4.41
H 0.05 -0.86 2.94
H -0.62 -1.40 0.54
H -2.05 -0.39 0.75
H -0.52 1.66 0.95
H 2.87 0.35 -0.53
H 2.52 1.17 -2.94
H -0.31 -0.05 -2.57
H 0.37 0.66 -4.12

C=CCC=C=COC

1: C1-C2-C3-C4 116°; C2-C3-C4-C5 115°; C5-C6-O7-C8 0°, 0.00
2: C1-C2-C3-C4 118°; C2-C3-C4-C5 120°; C5-C6-O7-C8 0°, 0.29
3: C1-C2-C3-C4 -11°; C2-C3-C4-C5 117°; C5-C6-O7-C8 0°, 0.95
4: C1-C2-C3-C4 -120°; C2-C3-C4-C5 120°; C5-C6-O7-C8 -1°, 2.05

18
C=CCC=C=COC conformer 1, 0.00 kJ/mol
C -2.91 -0.31 1.70
C -1.63 -0.20 1.34
C -0.87 -1.23 0.56
C -0.45 -0.70 -0.78
C 0.80 -0.52 -1.14
C 2.05 -0.39 -1.51
O 2.84 0.71 -1.33
C 2.19 1.78 -0.67
H -3.41 0.47 2.25
H -3.48 -1.20 1.45
H -1.08 0.70 1.60
H 0.01 -1.55 1.12
H -1.51 -2.11 0.42
H -1.25 -0.43 -1.46
H 2.59 -1.19 -2.01
H 2.92 2.58 -0.60
H 1.86 1.48 0.32
H 1.32 2.11 -1.24

18
C=CCC=C=COC conformer 2, 0.29 kJ/mol
C -1.00 0.07 3.56
C -0.12 0.21 2.57
C -0.24 -0.45 1.23
C -0.34 0.57 0.12
C 0.50 0.67 -0.87
C 1.38 0.78 -1.84
O 1.32 0.16 -3.05
C 0.19 -0.68 -3.22
H -1.88 -0.55 3.44
H -0.87 0.57 4.50
H 0.75 0.84 2.71
H -1.13 -1.08 1.22
H 0.62 -1.09 1.04
H -1.18 1.26 0.19
H 2.26 1.41 -1.76
H 0.27 -1.10 -4.22
H -0.73 -0.11 -3.13
H 0.19 -1.48 -2.48

18
C=CCC=C=COC conformer 3, 0.95 kJ/mol
C -1.16 2.37 -1.80
C -0.17 2.55 -0.93
C 0.30 1.53 0.07
C -0.60 0.33 0.20
C -0.25 -0.89 -0.08
C 0.11 -2.11 -0.43
O 0.70 -3.04 0.38
C 0.91 -2.60 1.71
H -1.72 1.44 -1.85
H -1.44 3.15 -2.49
H 0.36 3.49 -0.92
H 0.39 2.02 1.05
H 1.31 1.20 -0.20
H -1.61 0.53 0.55
H -0.03 -2.49 -1.43
H 1.39 -3.42 2.23
H -0.04 -2.35 2.19
H 1.55 -1.72 1.72

18
C=CCC=C=COC conformer 4, 2.05 kJ/mol
C -1.25 3.08 0.98
C -1.49 1.79 1.24
C -0.46 0.71 1.18
C -0.82 -0.35 0.17
C -0.09 -0.65 -0.87
C 0.64 -0.90 -1.94
O 1.64 -1.82 -2.04
C 1.89 -2.54 -0.85
H -2.03 3.82 1.03
H -0.26 3.42 0.71
H -2.50 1.49 1.50
H -0.37 0.24 2.16
H 0.52 1.13 0.93
H -1.76 -0.87 0.33
H 0.49 -0.37 -2.87
H 2.70 -3.22 -1.07
H 1.00 -3.10 -0.54
H 2.17 -1.86 -0.04

C=CCC=C=CP(C)C

1: C1-C2-C3-C4 119°; C2-C3-C4-C5 117°; C5-C6-P7-C8 114°, 0.00
2: C1-C2-C3-C4 -118°; C2-C3-C4-C5 -117°; C5-C6-P7-C8 110°, 0.33
3: C1-C2-C3-C4 -115°; C2-C3-C4-C5 -119°; C5-C6-P7-C8 -10°, 0.92
4: C1-C2-C3-C4 -121°; C2-C3-C4-C5 113°; C5-C6-P7-C8 12°, 1.04

C=CCC=C=Cc1ccc(Cl)cc1

1: C1-C2-C3-C4 7°; C2-C3-C4-C5 -115°; C5-C6-C7-C8 -5°, 0.00
2: C1-C2-C3-C4 117°; C2-C3-C4-C5 113°; C5-C6-C7-C8 179°, 0.73
3: C1-C2-C3-C4 -10°; C2-C3-C4-C5 115°; C5-C6-C7-C8 180°, 1.12
4: C1-C2-C3-C4 118°; C2-C3-C4-C5 -116°; C5-C6-C7-C8 -5°, 1.26

C=CCC=C=Cc1ccc([N+](=O)[O-])cc1

1: C1-C2-C3-C4 -7°; C2-C3-C4-C5 116°; C5-C6-C7-C8 -175°; C9-C10-N11-O12 -179°, 0.00
2: C1-C2-C3-C4 116°; C2-C3-C4-C5 117°; C5-C6-C7-C8 2°; C9-C10-N11-O12 1°, 0.60
3: C1-C2-C3-C4 -116°; C2-C3-C4-C5 -114°; C5-C6-C7-C8 -179°; C9-C10-N11-O12 1°, 0.83
4: C1-C2-C3-C4 -117°; C2-C3-C4-C5 113°; C5-C6-C7-C8 -174°; C9-C10-N11-O12 179°, 1.15
5: C1-C2-C3-C4 -11°; C2-C3-C4-C5 114°; C5-C6-C7-C8 0°; C9-C10-N11-O12 -1°, 1.20